Calculated bond lengths and angles (isolated molecules, atoms numbered as in the SMILES, hydrogens last):

**C#CCC(=C=O)CC#C**

bond	length (Å)
C1#C2	1.205
C2-C3	1.465
C3-C4	1.511
C4=C5	1.313
C5=O6	1.165
C4-C7	1.511
C7-C8	1.465
C8#C9	1.205

angle	value (degrees)
C1-C2-C3	178.3
C2-C3-C4	111.7
C3-C4-C5	120.2
C3-C4-C7	119.5
C5-C4-C7	120.3
C4-C5-O6	180.0
C4-C7-C8	111.8
C7-C8-C9	178.4

**O=CC=C=Cc1ccccc1**

bond	length (Å)
O1=C2	1.209
C2-C3	1.475
C3=C4	1.313
C4=C5	1.310
C5-C6	1.471
C6:C7	1.398
C7:C8	1.386
C8:C9	1.393
C9:C10	1.389
C10:C11	1.390
C11:C6	1.395

angle	value (degrees)
O1-C2-C3	123.3
C2-C3-C4	120.3
C3-C4-C5	177.6
C4-C5-C6	125.2
C5-C6-C7	121.9
C5-C6-C11	119.1
C7-C6-C11	119.1
C6-C7-C8	120.3
C7-C8-C9	120.3
C8-C9-C10	119.7
C9-C10-C11	120.0
C10-C11-C6	120.6

**CC(=O)N[C@@H]1CCC(=O)[C@@H](CN)C1**

bond	length (Å)
C1-C2	1.509
C2=O3	1.219
C2-N4	1.359
N4-C5	1.455
C5-C6	1.524
C6-C7	1.534
C7-C8	1.512
C8=O9	1.214
C8-C10	1.514
C10-C11	1.517
C11-N12	1.460
C10-C13	1.535
C13-C5	1.529

angle	value (degrees)
C1-C2-O3	122.1
C1-C2-N4	115.9
O3-C2-N4	122.0
C2-N4-C5	121.4
N4-C5-C6	110.0
N4-C5-C13	111.6
C6-C5-C13	110.8
C5-C6-C7	112.4
C6-C7-C8	110.3
C7-C8-O9	121.9
C7-C8-C10	114.8
O9-C8-C10	123.2
C8-C10-C11	112.4
C8-C10-C13	108.4

**CC(=O)N[C@@H]1CCC(=O)[C@H](CN)C1**

bond	length (Å)
C1-C2	1.508
C2=O3	1.219
C2-N4	1.360
N4-C5	1.450
C5-C6	1.526
C6-C7	1.531
C7-C8	1.508
C8=O9	1.214
C8-C10	1.519
C10-C11	1.518
C11-N12	1.459
C10-C13	1.534
C13-C5	1.521

angle	value (degrees)
C1-C2-O3	122.3
C1-C2-N4	115.7
O3-C2-N4	122.0
C2-N4-C5	121.5
N4-C5-C6	111.6
N4-C5-C13	109.7
C6-C5-C13	111.0
C5-C6-C7	110.8
C6-C7-C8	109.8
C7-C8-O9	122.5
C7-C8-C10	115.0
O9-C8-C10	122.4
C8-C10-C11	112.2
C8-C10-C13	108.8